## Computed tautomers (isolated molecules, 298.15 K, ±1.7 kJ/mol)

tautomer A: tautomer B | ΔH (A to B) (kJ/mol) | ΔG (A to B) (kJ/mol)
Nc1ncn[nH]1: N=c1[nH]cn[nH]1 | 52 | 49
Nc1ncn[nH]1: N=c1nc[nH][nH]1 | 97 | 98
Nc1ncn[nH]1: Nc1nnc[nH]1 | 28 | 28
Nc1ncn[nH]1: Nc1nc[nH]n1 | -4 | -3
Nc1ncnc(NO)n1: N=c1nc(NO)nc[nH]1 | 57 | 62
Nc1ncnc(NO)n1: Nc1nc[nH]c(=NO)n1 | 28 | 31
Nc1ncnc(NO)n1: N=c1nc[nH]c(NO)n1 | 104 | 106
Nc1ncnc(NO)n1: Nc1ncnc(=NO)[nH]1 | 40 | 43
Nc1ncncc1NO: N=c1nc[nH]cc1NO | 53 | 53
Nc1ncncc1NO: N=c1[nH]cncc1NO | 49 | 49